Proton affinities of C#CCNS(=O)(=O)CC=O (calculated, isolated molecules, 298.15 K, machine-learned potential, ±0.5 kcal/mol)

ion formed,atom,proton affinity (kcal/mol)
C#CCNS(=O)(=[OH+])CC=O,O,194.7
C#CCNS(=O)(=O)CC=[OH+],O,192.6